## Conformers, computed (isolated molecules, atoms numbered as in the SMILES, hydrogens last, machine-learned potential, ±0.1 kcal/mol)

### CC(=O)c1cocc1-c1ccccc1

conformer: shape, ΔE (kcal/mol)
- 1: C1-C2-C4-C5 3°; C7-C8-C9-C10 -134°, 0.00
- 2: C1-C2-C4-C5 180°; C7-C8-C9-C10 -90°, 0.37

### CC(=O)c1cocc1Br

- 1: C1-C2-C4-C5 -180°, 0.00
- 2: C1-C2-C4-C5 0°, 0.50

### CC(=O)c1cocc1C

- 1: C1-C2-C4-C5 0°, 0.00
- 2: C1-C2-C4-C5 180°, 1.96

### CC(=O)c1cocc1C1CC1

- 1: C1-C2-C4-C5 3°; C7-C8-C9-C10 -87°, 0.00
- 2: C1-C2-C4-C5 -176°; C7-C8-C9-C10 -96°, 0.97
- 3: C1-C2-C4-C5 0°; C7-C8-C9-C10 143°, 1.08
- 4: C1-C2-C4-C5 -143°; C7-C8-C9-C10 -147°, 6.43

### CC(=O)c1cocc1C=O

- 1: C1-C2-C4-C5 1°; C7-C8-C9-O10 0°, 0.00
- 2: C1-C2-C4-C5 -180°; C7-C8-C9-O10 179°, 1.47
- 3: C1-C2-C4-C5 -179°; C7-C8-C9-O10 1°, 2.63
- 4: C1-C2-C4-C5 35°; C7-C8-C9-O10 -156°, 4.40

### CC(=O)c1cocc1Cl

- 1: C1-C2-C4-C5 180°, 0.00
- 2: C1-C2-C4-C5 0°, 0.84